# Bonds broken and formed, calculated (isolated molecules, 298.15 K, bond dissociation enthalpies in kJ/mol, machine-learned potential, ±3 kJ/mol)

N#Cc1cccc([N+](=O)[O-])n1 + BrBr -> N#Cc1nc([N+](=O)[O-])ccc1Br + Br
Broken: C-H in N#Cc1cccc([N+](=O)[O-])n1 484.4, Br-Br in BrBr 192.5
Formed: C-Br in N#Cc1nc([N+](=O)[O-])ccc1Br 341.6, H-Br in Br 364.7
ΔH = 676.9 - 706.3 = -29.4 kJ/mol

NC(=O)c1cccc(-c2ccccc2)n1 + CCl -> C + NC(=O)c1cccc(-c2ccccc2Cl)n1
Broken: H-C in NC(=O)c1cccc(-c2ccccc2)n1 467.6, C-Cl in CCl 349.7
Formed: H-C in C 438.0, C-Cl in NC(=O)c1cccc(-c2ccccc2Cl)n1 392.3
ΔH = 817.3 - 830.3 = -13.0 kJ/mol